**Molecules in contact (computed, gas phase, best geometry found, against the relaxed molecules far apart, ±0.1 kcal/mol)**

pair: interaction energy (kcal/mol)
hydrosulfide, [SH-] with 2-pyridone, O=c1cccc[nH]1: -22.9
fluoromethane, CF with methylphosphine, CP: -2.2
methanol, CO with fluorobenzene, Fc1ccccc1: -3.8
C#CCC(F)F with phenol, Oc1ccccc1: -6.2
methoxide, C[O-] with water, O: -24.9
C[P@@H]F with ammonia, N: -4.0

14
[SH-] and O=c1cccc[nH]1, interaction energy -22.9 kcal/mol
S -0.5886 3.2291 1.7899
H 0.6658 3.4126 2.2284
O -0.0044 -1.3879 2.1882
C -0.0036 -1.0225 1.0150
C 0.1457 -1.9131 -0.1209
C 0.1410 -1.4493 -1.4023
C -0.0115 -0.0663 -1.6741
C -0.1521 0.7721 -0.6072
N -0.1486 0.3106 0.6622
H 0.2607 -2.9624 0.1075
H 0.2565 -2.1472 -2.2228
H -0.0183 0.3211 -2.6800
H -0.2715 1.8462 -0.6659
H -0.2711 1.0569 1.3822

12
CF and CP, interaction energy -2.2 kcal/mol
C -2.1321 0.9832 0.6004
F -1.3848 0.9805 -0.5674
H -1.9238 0.0662 1.1445
H -1.8440 1.8484 1.1918
H -3.1848 1.0402 0.3372
C 1.4842 -0.7318 -1.1214
P 0.9623 -1.0141 0.6256
H 0.6843 -0.1974 -1.6286
H 2.4071 -0.1661 -1.2077
H 1.6105 -1.6968 -1.6083
H 2.2114 -1.4242 1.1439
H 1.1096 0.3118 1.0899

18
CO and Fc1ccccc1, interaction energy -3.8 kcal/mol
C 0.1962 3.6805 -1.3885
O 0.3408 2.2812 -1.5560
H -0.4541 4.0309 -2.1843
H -0.2634 3.9292 -0.4304
H 1.1525 4.1998 -1.4692
H 0.8969 1.9474 -0.8494
F 1.4324 0.4898 0.5333
C 0.6297 -0.5998 0.5911
C 0.8719 -1.5349 1.5788
C 0.0460 -2.6523 1.6392
C -0.9896 -2.8106 0.7246
C -1.2025 -1.8487 -0.2574
C -0.3883 -0.7232 -0.3353
H 1.6839 -1.3848 2.2740
H 0.2158 -3.3975 2.4026
H -1.6279 -3.6802 0.7780
H -2.0064 -1.9702 -0.9688
H -0.5338 0.0437 -1.0823